## Computed tautomers (isolated molecules, 298.15 K, ±0.4 kcal/mol)

tautomer A: tautomer B, ΔH (A to B) (kcal/mol), ΔG (A to B) (kcal/mol)
OCC(O)C=C(O)O: O=C(O)CC(O)CO, -22.1, -22.7